Electron affinities of radicals, computed (gas phase, 298.15 K, ±0.5 kcal/mol)

radical,anion,electron affinity (kcal/mol)
CN([CH]C=O)C=O,CN(C=O)[CH-]C=O,46.7
COCNC(=O)[CH]Br,COCNC(=O)[CH-]Br,47.0
[CH2]C(=O)Nc1cccnc1C(C)(C)C,[CH2-]C(=O)Nc1cccnc1C(C)(C)C,48.3
[CH2]S(=O)(=O)c1ccc(C=C)cc1,C=Cc1ccc(S([CH2-])(=O)=O)cc1,56.0
CC(=O)[N]c1cccnc1C(C)(C)C,CC(=O)[N-]c1cccnc1C(C)(C)C,67.2
[C]#CC1CCC(Cl)CC1,[C-]#CC1CCC(Cl)CC1,72.4
COC[N]C(=O)CBr,COC[N-]C(=O)CBr,74.7
[O]P(=O)(O)OC=Cc1ccccc1,O=P([O-])(O)OC=Cc1ccccc1,96.4